# Isomers (computed, isolated molecules, 298.15 K)

## C9H12N2O4S (±1.1 kJ/mol)

isomer	enthalpy above the lowest of these (kJ/mol)
CC(=O)N[C@H]1[C@@H]2[C@H](S[C@H]1/C=N/O)[C@H]2C(=O)O	7.1
CC(=O)N[C@H]1[C@H]2[C@@H](S[C@H]1/C=N/O)[C@@H]2C(=O)O	0.0

## C10H13NO3 (±1 kJ/mol)

isomer	enthalpy above the lowest of these (kJ/mol)
CN(/C=C\CC(=O)O)Cc1ccco1	11.2
CN(/C=C/CC(=O)O)Cc1ccco1	0.0

## C5H6N2O5 (±2 kJ/mol)

isomer	enthalpy above the lowest of these (kJ/mol)
C=C(CO/C=C/[N+](=O)[O-])[N+](=O)[O-]	482.0
CC(=O)OC[C@](O)(C#N)[N+](=O)[O-]	93.2
NC(=O)C(=O)/C=C/[C@H](O)[N+](=O)[O-]	79.5
NC(=O)COC(=O)/C=C/[N+](=O)[O-]	63.1
N#C[C@](O)(CCC(=O)O)[N+](=O)[O-]	48.5
NC(=O)[C@H]1COC(=O)[C@@H]1[N+](=O)[O-]	0.0

## C4H4F3NO2 (±0.8 kJ/mol)

isomer	enthalpy above the lowest of these (kJ/mol)
O=C(O)/C=N\CC(F)(F)F	11.4
O=C(O)/C=N/CC(F)(F)F	0.0